Conformers (computed, gas phase, atoms numbered as in the SMILES, hydrogens last, from a machine-learned potential, ±0.4 kJ/mol):

Cc1ccc(Cc2ccc3c(c2)[C@@H]2[C@H](Br)C[C@@H]2S3)c(C#N)c1F:

conformer: shape, ΔE (kJ/mol)
- 1: C4-C5-C6-C7 -96°; C5-C6-C7-C8 -109°, 0.00
- 2: C4-C5-C6-C7 82°; C5-C6-C7-C8 -103°, 1.12
- 3: C4-C5-C6-C7 -44°; C5-C6-C7-C8 -78°, 2.29
- 4: C4-C5-C6-C7 98°; C5-C6-C7-C8 113°, 2.89
- 5: C4-C5-C6-C7 92°; C5-C6-C7-C8 101°, 3.42

Cc1ccc(Cc2ccc3c(c2)[C@@H]2[C@H](Br)C[C@H]2S3)c(C#N)c1F:

- 1: C4-C5-C6-C7 -102°; C5-C6-C7-C8 64°, 0.00
- 2: C4-C5-C6-C7 -100°; C5-C6-C7-C8 66°, 0.04
- 3: C4-C5-C6-C7 -103°; C5-C6-C7-C8 60°, 0.13
- 4: C4-C5-C6-C7 -94°; C5-C6-C7-C8 -107°, 0.24
- 5: C4-C5-C6-C7 97°; C5-C6-C7-C8 111°, 0.95

Cc1ccc(Cc2ccc3c(c2)[C@H]2[C@H](Br)C[C@H]2S3)c(C#N)c1F:

- 1: C4-C5-C6-C7 95°; C5-C6-C7-C8 106°, 0.00
- 2: C4-C5-C6-C7 96°; C5-C6-C7-C8 109°, 0.05
- 3: C4-C5-C6-C7 102°; C5-C6-C7-C8 120°, 0.11
- 4: C4-C5-C6-C7 103°; C5-C6-C7-C8 -61°, 0.37
- 5: C4-C5-C6-C7 -97°; C5-C6-C7-C8 -113°, 0.57

Cc1ccc(Cc2ccnnc2/C=N/O)[nH]1:

- 1: C4-C5-C6-C7 -105°; C5-C6-C7-C8 81°; N11-C12-C13-N14 -154°; C13-N14-O15-H27 178°; hydrogen bond N16-H···N14 2.18 Å, 0.00
- 2: C4-C5-C6-C7 -96°; C5-C6-C7-C8 6°; N11-C12-C13-N14 177°; C13-N14-O15-H27 180°, 4.42

Cc1ccc(Cc2ccnnc2/C=N\O)[nH]1:

- 1: C4-C5-C6-C7 -116°; C5-C6-C7-C8 52°; N11-C12-C13-N14 -123°; C13-N14-O15-H27 178°; hydrogen bond N16-H···O15 2.25 Å, 0.00
- 2: C4-C5-C6-C7 -84°; C5-C6-C7-C8 106°; N11-C12-C13-N14 121°; C13-N14-O15-H27 -174°, 7.12

Cc1ccc(Cl)c(C(=O)O/C(CO)=N/c2nnccc2F)c1:

- 1: C5-C7-C8-O9 27°; C7-C8-O10-C11 -169°; C8-O10-C11-C12 65°; O10-C11-C12-O13 88°; C11-C12-O13-H30 67°; hydrogen bond O13-H···N16 2.02 Å, 0.00
- 2: C5-C7-C8-O9 144°; C7-C8-O10-C11 -48°; C8-O10-C11-C12 166°; O10-C11-C12-O13 98°; C11-C12-O13-H30 67°; hydrogen bond O13-H···N16 2.01 Å, 0.20
- 3: C5-C7-C8-O9 -29°; C7-C8-O10-C11 160°; C8-O10-C11-C12 136°; O10-C11-C12-O13 94°; C11-C12-O13-H30 67°; hydrogen bond O13-H···N16 2.01 Å, 6.93
- 4: C5-C7-C8-O9 147°; C7-C8-O10-C11 142°; C8-O10-C11-C12 161°; O10-C11-C12-O13 94°; C11-C12-O13-H30 67°; hydrogen bond O13-H···N16 2.01 Å, 7.06
- 5: C5-C7-C8-O9 31°; C7-C8-O10-C11 178°; C8-O10-C11-C12 -46°; O10-C11-C12-O13 -26°; C11-C12-O13-H30 90°; hydrogen bond O13-H···O9 2.20 Å, 8.37